Reaction enthalpies from bond strengths, calculated (isolated molecules, 298.15 K, bond dissociation enthalpies in kJ/mol, from a machine-learned potential, ±2 kJ/mol):

O=P(O)(O)OC(CO)CCl + hydrogen peroxide, OO -> O=P(O)(O)OC(O)CO + OCCl; broken C-C in O=P(O)(O)OC(CO)CCl 368, O-O in hydrogen peroxide, OO 210; formed C-O in O=P(O)(O)OC(O)CO 432, C-O in OCCl 396; ΔH 578 - 828 = -250 kJ/mol

O=P(O)(O)OC(CO)OC(F)(F)F + hydrogen, [H][H] -> OCCOC(F)(F)F + phosphoric acid, O=P(O)(O)O; broken C-O in O=P(O)(O)OC(CO)OC(F)(F)F 411, H-H in hydrogen, [H][H] 435; formed C-H in OCCOC(F)(F)F 422, O-H in phosphoric acid, O=P(O)(O)O 480; ΔH 846 - 902 = -56 kJ/mol